Calculated positions (Å) and forces (eV/Å, ±0.009), a distorted molecule. Atoms in the order of the SMILES, hydrogens last

**C[S@@](=O)[C@H]1C[C@@H]1F**

Energy above the relaxed shape: 5.53 eV

atom x y z Fx Fy Fz
C1 0.42 1.99 0.72 5.72 -1.94 -2.12
S2 -0.87 1.03 0.07 -2.69 1.17 12.33
O3 -1.13 1.17 -1.24 -0.62 1.37 -11.17
C4 -0.34 -0.51 0.39 3.39 -3.40 0.75
C5 -0.72 -1.53 -0.71 -6.87 -5.46 5.56
C6 0.67 -1.26 -0.57 -7.12 4.00 1.94
F7 1.49 -1.89 0.05 6.34 -5.38 3.01
H8 0.50 2.99 0.38 -0.77 0.86 0.37
H9 0.81 1.76 1.74 -1.19 0.37 -0.58
H10 1.38 1.53 0.07 -1.75 1.04 1.34
H11 0.05 -0.87 1.52 -1.92 1.14 -3.07
H12 -1.18 -2.47 0.04 1.41 2.07 -2.41
H13 -1.60 -1.36 -1.44 2.51 0.24 0.68
H14 0.67 -0.85 -1.42 3.56 3.91 -6.64

Bond to hydrogen, length, relaxed length, force on H away from its neighbour:
C1–H8 1.06 1.08 0.63
C1–H9 1.12 1.08 -1.02
C1–H10 1.25 1.10 -2.43
C4–H11 1.25 1.08 -3.71
C5–H12 1.29 1.07 -3.42
C5–H13 1.16 1.09 -2.30
C6–H14 0.94 1.08 7.68